Reaction thermochemistry, calculated (gas phase, 298.15 K, from a machine-learned potential, ±3 kJ/mol)

reaction: type, ΔH (kJ/mol), Gibbs energy of reaction (kJ/mol)
O=[N+]([O-])c1nonc1C(F)(F)F + O ⇌ FC(F)(F)c1cnon1 + O[N+](=O)[O-]: reverse of the nitration of the aromatic ring with nitric acid, 58.8, 51.7
FC(F)(F)c1nonc1Cl + Cl ⇌ FC(F)(F)c1cnon1 + ClCl: reverse of the chlorination of the aromatic ring, 96.9, 94.1
O=CN1CC1Cl + Cl ⇌ O=CN1CC1 + ClCl: reverse of the chlorination of a saturated carbon, 115.9, 114.0
O=C(O)N1CC1 + O ⇌ O=CN1CC1 + OO: reverse of the oxidation of the C(=O)-H group with hydrogen peroxide, 339.2, 333.8
O=C=NCCCCBr ⇌ C=CCCN=C=O + Br: reverse of the addition of hydrogen bromide to the C=C bond, 68.7, 22.6
O=C=NCCCCO ⇌ C=CCCN=C=O + O: reverse of the addition of water to the C=C bond, 32.2, -14.4
O=C=NCCCCCl ⇌ C=CCCN=C=O + Cl: reverse of the addition of hydrogen chloride to the C=C bond, 59.5, 14.0
C=C + CCCN=C=O ⇌ C=CCCN=C=O + C: reverse of the exchange of groups with methane, -23.7, -19.5
CNC1(Cl)COCN1 + Cl ⇌ CNC1COCN1 + ClCl: reverse of the chlorination of a saturated carbon, 142.4, 140.3
CNC1COC(Cl)N1 + Cl ⇌ CNC1COCN1 + ClCl: reverse of the chlorination of a saturated carbon, 151.2, 149.9
C=CSC(C(=C)C)C(C)Br ⇌ C=CSC(C=C)C(=C)C + Br: reverse of the addition of hydrogen bromide to the C=C bond, 80.6, 35.5
C=CSC(Cl)(C=C)C(=C)C + Cl ⇌ C=CSC(C=C)C(=C)C + ClCl: reverse of the chlorination of a saturated carbon, 115.3, 112.2
C=CC(C(=C)C)S(=O)C=C + O ⇌ C=CSC(C=C)C(=C)C + OO: reverse of the oxidation of the sulfur atom with hydrogen peroxide, 210.3, 203.8
C=CSC(C(=C)C)C1CC=CCC1 ⇌ C=CSC(C=C)C(=C)C + C=CC=C: reverse of the Diels-Alder reaction with 1,3-butadiene, 171.2, 109.9
CC(Cl)C(C)(C)CC=O + Cl ⇌ CCC(C)(C)CC=O + ClCl: reverse of the chlorination of a saturated carbon, 133.0, 128.8
CCC(C)(C)CC(O)O ⇌ CCC(C)(C)CC=O + O: reverse of the hydration of the carbonyl group, 25.5, -23.6
CC + CCC(C)CC=O ⇌ CCC(C)(C)CC=O + C: reverse of the exchange of groups with methane, -15.8, -9.7
CC(C)(CC=O)CCCl + Cl ⇌ CCC(C)(C)CC=O + ClCl: reverse of the chlorination of a saturated carbon, 117.4, 116.5
CS(=O)c1ccoc1CN + O ⇌ CSc1ccoc1CN + OO: reverse of the oxidation of the sulfur atom with hydrogen peroxide, 206.4, 196.9
CSc1cc([N+](=O)[O-])oc1CN + O ⇌ CSc1ccoc1CN + O[N+](=O)[O-]: reverse of the nitration of the aromatic ring with nitric acid, 106.5, 101.2
CSc1ccoc1C(N)Cl + Cl ⇌ CSc1ccoc1CN + ClCl: reverse of the chlorination of a saturated carbon, 138.5, 133.1
NCc1occc1SCCl + Cl ⇌ CSc1ccoc1CN + ClCl: reverse of the chlorination of a saturated carbon, 119.6, 114.1